**Reaction enthalpies from bond strengths, computed (isolated molecules, 298.15 K, bond dissociation enthalpies in kJ/mol, machine-learned potential, ±2 kJ/mol)**

O=CC(=O)c1ccc([N+](=O)[O-])cc1 + S → O=C(S)C(=O)c1ccc([N+](=O)[O-])cc1 + [H][H]: ΔH 6 kJ/mol
  broken: C-H in O=CC(=O)c1ccc([N+](=O)[O-])cc1 362, S-H in S 380
  formed: C-S in O=C(S)C(=O)c1ccc([N+](=O)[O-])cc1 301, H-H in [H][H] 435

O=CC(=O)c1ccco1 + O → O=C(O)C(=O)c1ccco1 + [H][H]: ΔH -23 kJ/mol
  broken: C-H in O=CC(=O)c1ccco1 369, O-H in O 496
  formed: C-O in O=C(O)C(=O)c1ccco1 453, H-H in [H][H] 435

C#CCc1cc(=O)[nH]c(=O)[nH]1 + BrBr → C#CCBr + O=c1cc(Br)[nH]c(=O)[nH]1: ΔH 13 kJ/mol
  broken: C-C in C#CCc1cc(=O)[nH]c(=O)[nH]1 394, Br-Br in BrBr 192
  formed: C-Br in C#CCBr 237, C-Br in O=c1cc(Br)[nH]c(=O)[nH]1 336